**Enthalpies of isomers, computed (gas phase, 298.15 K)**

C7H9F3OS (±2 kJ/mol)

| isomer | relative enthalpy (kJ/mol) |
| --- | --- |
| FC(F)(F)[C@@H]1C[C@H]2CCS[C@H]2O1 | 0.0 |
| FC(F)(F)[C@@H]1CC[C@H]2OCS[C@@H]12 | 5.6 |
| FC(F)(F)OC[C@@H]1CC[C@@H]2S[C@H]12 | 23.4 |
| C=C[C@@H]1CC[C@H](OC(F)(F)F)S1 | 38.6 |
| C=C[C@@]1(OC(F)(F)F)CCSC1 | 49.0 |
| FC(F)(F)O[C@@H]1CSC[C@H]2C[C@H]21 | 69.8 |

C6H12N2OS (±0.8 kJ/mol)

| isomer | relative enthalpy (kJ/mol) |
| --- | --- |
| C1NC[C@@H]2SCOC[C@H]2N1 | 0.0 |
| C1NC[C@@H]2SCOC[C@@H]2N1 | 9.5 |

C13H15FO (±3 kJ/mol)

| isomer | relative enthalpy (kJ/mol) |
| --- | --- |
| COc1ccc([C@@H]2C=CCC[C@H]2F)cc1 | 0.0 |
| C=C(CC)CO/C=C\c1ccc(F)cc1 | 71.9 |
| C=C[C@@H](F)C[C@@H](C=C)Oc1ccccc1 | 86.4 |
| C=C(CO/C=C/CF)Cc1ccccc1 | 90.8 |
| C=C[C@@H](OC/C=C/F)c1ccc(C)cc1 | 99.4 |

C9H20N3OP (±1 kJ/mol)

| isomer | relative enthalpy (kJ/mol) |
| --- | --- |
| CC(=O)N[C@@H]1CN[C@H](P(C)C)CCN1 | 0.0 |
| CC(=O)N[C@@H]1CN[C@@H](P(C)C)CCN1 | 2.9 |

C6H9NO3 (±0.8 kJ/mol)

| isomer | relative enthalpy (kJ/mol) |
| --- | --- |
| C=CCC/C(O)=C/[N+](=O)[O-] | 0.0 |
| C=CCC/C(O)=C\[N+](=O)[O-] | 39.6 |

C8H12F3N (±0.9 kJ/mol)

| isomer | relative enthalpy (kJ/mol) |
| --- | --- |
| FC(F)(F)N1C[C@@H]2CCCC[C@@H]21 | 0.0 |
| FC(F)(F)N1C[C@@H]2CCCC[C@H]21 | 31.4 |

C13H19F3N2O3 (±4 kJ/mol)

| isomer | relative enthalpy (kJ/mol) |
| --- | --- |
| C=C[C@@]1(O)CN(C(F)(F)F)[C@]2(C)[C@@H](C)N[C@@H](C(=O)O)C[C@@H]21 | 0.0 |
| O=C[C@@]1(OC(F)(F)F)[C@@H]2CN[C@H]3NCCCC[C@]32C[C@@H]1O | 65.8 |
| CCOCOCc1cc(CC)cc(NN)c1OC(F)(F)F | 165.2 |

C7H9ClO3 (±0.9 kJ/mol)

| isomer | relative enthalpy (kJ/mol) |
| --- | --- |
| O=C(/C=C(\O)[C@@H]1CO1)CCCl | 0.0 |
| O=C(/C=C(/O)[C@@H]1CO1)CCCl | 23.3 |